A molecule relaxed and distorted: computed positions (Å); atoms in the order of the SMILES, hydrogens last

**CS(=O)(=O)[C@H]1C[C@H]1/C=C\Cl**

3646 meV higher:
{"atoms": ["C", "S", "O", "O", "C", "C", "C", "C", "C", "Cl", "H", "H", "H", "H", "H", "H", "H", "H", "H"],
 "positions": [[-0.026, 2.201, -0.07], [0.557, 1.297, -1.321], [1.938, 0.698, -0.955], [0.179, 1.761, -2.585], [-0.64, -0.311, -1.007], [-0.109, -1.645, -1.231], [-0.462, -1.137, 0.095], [0.53, -0.866, 1.228], [0.182, -0.952, 2.653], [-1.472, -1.16, 3.109], [-1.072, 2.465, -0.253], [0.63, 3.18, -0.235], [0.05, 1.814, 0.869], [-1.579, -0.182, -1.463], [-0.596, -2.296, -1.742], [1.087, -1.705, -1.389], [-1.489, -1.514, 0.419], [1.493, -0.787, 1.022], [1.036, -0.759, 3.172]]}

Relaxed:
{"atoms": ["C", "S", "O", "O", "C", "C", "C", "C", "C", "Cl", "H", "H", "H", "H", "H", "H", "H", "H", "H"],
 "positions": [[-0.055, 2.263, -0.081], [0.457, 1.119, -1.322], [1.797, 0.703, -1.015], [0.158, 1.685, -2.603], [-0.617, -0.249, -1.083], [-0.044, -1.625, -1.24], [-0.491, -1.171, 0.12], [0.501, -0.94, 1.184], [0.233, -0.933, 2.487], [-1.35, -1.164, 3.142], [-1.095, 2.528, -0.255], [0.582, 3.137, -0.197], [0.084, 1.811, 0.898], [-1.609, -0.05, -1.459], [-0.642, -2.35, -1.768], [1.023, -1.676, -1.402], [-1.445, -1.541, 0.465], [1.527, -0.763, 0.89], [0.99, -0.785, 3.241]]}